Computed conformers (gas phase, atoms numbered as in the SMILES, hydrogens last, ±0.1 kcal/mol)

C#CC[C@@H]1CC[C@H](c2ccc(Cl)cc2)C1=O

conformer,shape,relative energy (kcal/mol)
1,C2-C3-C4-C5 58°; C6-C7-C8-C9 1°,0.00
2,C2-C3-C4-C5 52°; C6-C7-C8-C9 112°,0.31
3,C2-C3-C4-C5 -64°; C6-C7-C8-C9 -8°,0.48
4,C2-C3-C4-C5 53°; C6-C7-C8-C9 60°,0.97
5,C2-C3-C4-C5 -65°; C6-C7-C8-C9 1°,0.99

CCO[C@@H]1CC[C@@H]2CSC[C@@H]2C1

conformer,shape,relative energy (kcal/mol)
1,C1-C2-O3-C4 171°; C2-O3-C4-C5 -165°; O3 on C4 equatorial; C8 on C7 axial; C10 on C11 equatorial,0.00
2,C1-C2-O3-C4 -174°; C2-O3-C4-C5 -73°; O3 on C4 equatorial; C8 on C7 axial; C10 on C11 equatorial,0.03
3,C1-C2-O3-C4 84°; C2-O3-C4-C5 -154°; O3 on C4 equatorial; C8 on C7 axial; C10 on C11 equatorial,1.16
4,C1-C2-O3-C4 174°; C2-O3-C4-C5 59°; O3 on C4 equatorial; C8 on C7 axial; C10 on C11 equatorial,1.93

CCO[C@@H]1CC[C@H]2CSC[C@@H]2C1

conformer,shape,relative energy (kcal/mol)
1,C1-C2-O3-C4 174°; C2-O3-C4-C5 -164°; O3 on C4 equatorial; C8 on C7 equatorial; C10 on C11 equatorial,0.00
2,C1-C2-O3-C4 -176°; C2-O3-C4-C5 -76°; O3 on C4 equatorial; C8 on C7 equatorial; C10 on C11 equatorial,0.01
3,C1-C2-O3-C4 -85°; C2-O3-C4-C5 -85°; O3 on C4 equatorial; C8 on C7 equatorial; C10 on C11 equatorial,1.13
4,C1-C2-O3-C4 172°; C2-O3-C4-C5 57°; O3 on C4 equatorial; C8 on C7 equatorial; C10 on C11 equatorial,2.11